Bonds broken and formed, calculated (isolated molecules, 298.15 K, bond dissociation enthalpies in kJ/mol, ±2 kJ/mol)

2-cyanopyridine (N#Cc1ccccn1) + bromine (BrBr) -> N#Cc1ccc(Br)cn1 + hydrogen bromide (Br); broken C-H in 2-cyanopyridine (N#Cc1ccccn1) 477, Br-Br in bromine (BrBr) 192; formed C-Br in N#Cc1ccc(Br)cn1 342, H-Br in hydrogen bromide (Br) 365; ΔH 669 - 707 = -38 kJ/mol

N#Cc1cccnc1O + hydrogen ([H][H]) -> 3-cyanopyridine (N#Cc1cccnc1) + water (O); broken C-O in N#Cc1cccnc1O 484, H-H in hydrogen ([H][H]) 435; formed C-H in 3-cyanopyridine (N#Cc1cccnc1) 455, O-H in water (O) 496; ΔH 919 - 951 = -32 kJ/mol